# Effects of one substituent (calculated, gas phase, 298.15 K, ±2 kJ/mol)

## Deprotonation enthalpy

substituent	molecule	product	deprotonation enthalpy (kJ/mol)
propargyl	C#CCc1ccc(P(C)C)[nH]1	C#CCc1ccc(P(C)C)[n-]1	1453.6
fluoro	CP(C)c1ccc(F)[nH]1	CP(C)c1ccc(F)[n-]1	1423.9
carboxymethyl	CP(C)c1ccc(CC(=O)O)[nH]1	CP(C)c1ccc(CC(=O)O)[n-]1	1398.8
H	CP(C)c1ccc[nH]1	CP(C)c1ccc[n-]1	1480.5
methoxy	COc1ccc(P(C)C)[nH]1	COc1ccc(P(C)C)[n-]1	1461.2
isopropyl	CC(C)c1ccc(P(C)C)[nH]1	CC(C)c1ccc(P(C)C)[n-]1	1472.3
bromo	CP(C)c1ccc(Br)[nH]1	CP(C)c1ccc(Br)[n-]1	1420.0

## Loss of hydrogen bromide

substituent	molecule	product	reaction enthalpy (kJ/mol)
methoxycarbonyl	COC(=O)C(Br)CC1CCC1	COC(=O)C=CC1CCC1 + Br	51.5
silyl	[SiH3]C(Br)CC1CCC1	[SiH3]C=CC1CCC1 + Br	63.2
H	BrCCC1CCC1	C=CC1CCC1 + Br	71.5
tert-butyl	CC(C)(C)C(Br)CC1CCC1	CC(C)(C)C=CC1CCC1 + Br	68.9
acetoxy	CC(=O)OC(Br)CC1CCC1	CC(=O)OC=CC1CCC1 + Br	71.4
2-furyl	BrC(CC1CCC1)c1ccco1	C(=CC1CCC1)c1ccco1 + Br	61.9